**Enthalpies of homolysis of O=CCO[SiH3], calculated (gas phase, 298.15 K, ±0.4 kcal/mol)**

bond	radicals formed	enthalpy of homolysis (kcal/mol)
C-C	[CH]=O (formyl radical) + [CH2]O[SiH3]	79.8
C-H	O=C[CH]O[SiH3] + [H] (hydrogen atom)	79.9
C-O	[CH2]C=O + [O][SiH3]	87.9
C-H	O=[C]CO[SiH3] + [H] (hydrogen atom)	90.0
Si-H	O=CCO[SiH2] + [H] (hydrogen atom)	92.5
O-Si	[O]CC=O + [SiH3]	113.0